Calculated positions (Å), displacements from the relaxed shape (Å), forces (eV/Å, ±0.009) and work on the way back, half of force times distance (eV), distorted molecules. Atoms in the order of the SMILES, hydrogens last

# C=C(C)[C@H]1CC[C@H](c2cccs2)C1=O

28
positions, displacements, forces, work
C 1.35 -2.66 2.16 0.00 0.00 0.00 3.87 -6.44 -0.29 0.00
C 0.72 -1.61 2.21 0.05 -0.09 0.00 -5.43 8.96 0.50 0.54
C -0.29 -1.22 3.33 0.00 0.00 0.00 0.79 -0.83 -0.48 0.00
C 0.81 -0.44 1.17 0.00 0.00 0.00 0.44 -1.14 0.23 0.00
C 1.96 -0.52 0.17 0.00 0.00 0.00 -0.04 0.18 -0.06 0.00
C 1.53 0.43 -0.95 0.00 0.00 0.00 0.03 -0.05 -0.04 0.00
C 0.05 0.10 -1.15 0.00 0.00 0.00 0.02 0.04 -0.01 0.00
C -0.80 1.13 -1.80 0.00 0.00 0.00 0.00 0.00 -0.01 0.00
C -1.81 0.92 -2.70 0.00 0.00 0.00 0.01 0.00 0.02 0.00
C -2.48 2.12 -3.07 0.00 0.00 0.00 -0.02 0.03 -0.02 0.00
C -1.96 3.22 -2.44 0.00 0.00 0.00 0.01 -0.02 -0.01 0.00
S -0.67 2.80 -1.40 0.00 0.00 0.00 0.00 0.00 0.00 0.00
C -0.42 -0.28 0.27 0.00 0.00 0.00 0.03 -0.16 0.15 0.00
O -1.57 -0.44 0.59 0.00 0.00 0.00 -0.03 0.02 -0.03 0.00
H 1.22 -3.41 2.93 0.00 0.00 0.00 0.10 -0.13 -0.01 0.00
H 2.06 -2.88 1.38 0.00 0.00 0.00 0.05 -0.12 0.00 0.00
H -1.28 -1.01 2.93 0.00 0.00 0.00 0.15 -0.08 -0.16 0.00
H -0.35 -2.05 4.02 0.00 0.00 0.00 -0.13 0.02 0.17 0.00
H 0.04 -0.33 3.87 0.00 0.00 0.00 0.15 -0.07 -0.14 0.00
H 0.88 0.52 1.69 0.00 0.00 0.00 -0.01 -0.20 0.18 0.00
H 2.92 -0.26 0.62 0.00 0.00 0.00 0.01 0.01 -0.01 0.00
H 2.05 -1.53 -0.23 0.00 0.00 0.00 -0.01 -0.02 -0.01 0.00
H 2.11 0.31 -1.86 0.00 0.00 0.00 -0.01 0.01 -0.01 0.00
H 1.64 1.46 -0.62 0.00 0.00 0.00 0.01 0.01 0.00 0.00
H -0.03 -0.83 -1.73 0.00 0.00 0.00 0.00 0.00 0.00 0.00
H -2.07 -0.05 -3.07 0.00 0.00 0.00 -0.01 -0.02 -0.01 0.00
H -3.30 2.17 -3.77 0.00 0.00 0.00 0.02 0.00 0.01 0.00
H -2.26 4.25 -2.54 0.00 0.00 0.00 0.00 0.00 0.00 0.00

Sum of the work: 0.54 eV. Energy above the relaxed shape: 0.52 eV

# CC(=O)CCC(=O)/N=C\c1ccc([N+](=O)[O-])cc1

30
positions, displacements, forces, work
C 2.48 -1.57 -3.00 0.00 -0.05 0.00 0.64 2.03 -2.27 0.05
C 1.24 -1.57 -2.22 0.04 0.03 0.00 -1.88 -1.28 3.95 0.06
O 1.26 -1.73 -0.94 0.07 -0.01 0.07 -0.16 0.79 -4.31 0.16
C -0.13 -1.52 -2.98 -0.04 0.02 0.03 4.21 -1.68 -2.69 0.14
C -1.20 -0.95 -2.23 0.03 0.03 -0.04 -3.01 -2.08 1.79 0.11
C -0.97 0.43 -1.84 0.01 -0.04 -0.01 1.88 3.78 -0.89 0.06
O 0.03 1.10 -2.23 0.02 0.03 -0.06 -2.95 -2.10 1.33 0.10
N -2.07 1.03 -1.19 -0.01 -0.07 0.02 1.27 -0.72 -2.12 0.00
C -2.12 1.39 -0.01 0.03 -0.04 -0.02 -2.37 1.68 2.76 0.10
C -1.23 1.20 1.15 0.00 0.01 0.01 -0.77 0.66 -0.01 0.00
C -0.18 0.34 1.10 -0.03 0.04 0.01 1.18 -1.26 -0.79 0.05
C 0.63 0.14 2.24 -0.02 0.02 0.04 0.38 -0.33 -0.41 0.02
C 0.43 0.81 3.42 0.06 -0.03 0.06 -4.27 2.46 -2.84 0.25
N 1.22 0.65 4.54 0.00 0.00 0.00 -0.85 0.99 1.53 0.00
O 0.96 1.31 5.54 0.00 0.01 0.00 -0.10 0.40 0.27 0.00
O 2.08 -0.17 4.47 -0.06 -0.02 0.02 2.41 -2.00 -0.01 0.05
C -0.72 1.76 3.44 -0.02 0.04 0.00 2.16 -2.05 0.04 0.06
C -1.54 1.90 2.35 -0.04 0.02 0.03 3.39 -2.79 -1.24 0.11
H 2.48 -2.27 -3.91 0.03 -0.07 -0.06 -0.09 1.05 1.52 0.08
H 2.53 -0.45 -3.41 -0.04 0.06 -0.01 0.03 -2.33 0.61 0.07
H 3.32 -1.70 -2.33 -0.01 0.04 0.04 0.13 -0.27 -0.15 0.01
H 0.07 -1.00 -3.96 0.00 -0.06 -0.05 -0.25 -0.17 1.01 0.02
H -0.29 -2.58 -3.32 0.02 -0.02 0.01 -0.16 0.86 0.63 0.01
H -1.39 -1.57 -1.31 -0.03 -0.02 -0.05 0.43 0.65 -0.41 0.00
H -2.17 -1.15 -2.74 0.01 -0.11 -0.01 0.37 0.83 0.03 0.04
H -3.09 1.95 0.29 -0.04 -0.04 0.01 1.49 -0.81 -0.49 0.02
H 0.07 -0.23 0.16 -0.01 0.03 -0.04 -0.19 0.69 1.47 0.02
H 1.43 -0.56 2.14 -0.06 0.00 -0.04 0.47 -0.34 0.14 0.02
H -0.90 2.25 4.34 -0.02 0.00 -0.02 -0.31 0.83 1.24 0.01
H -2.32 2.50 2.32 0.02 -0.06 -0.05 -3.10 2.50 0.31 0.11

Sum of the work: 1.73 eV. Energy above the relaxed shape: 1.78 eV

# C=C[C@H](N/C=C\C(F)(F)F)OC(F)(F)F

22
positions, displacements, forces, work
C 0.56 -3.13 -0.25 0.00 0.00 0.00 -0.01 -0.04 0.00 0.00
C -0.36 -2.21 -0.47 0.00 0.00 0.00 -0.73 -0.16 -0.52 0.00
C -0.47 -0.91 0.27 0.00 0.00 0.00 -0.19 -0.37 -2.31 0.00
N -0.35 0.18 -0.64 0.00 0.00 0.00 -1.01 0.78 -1.02 0.00
C -0.67 1.45 -0.22 0.00 0.00 0.00 0.08 -0.37 -0.13 0.00
C -0.33 2.62 -0.76 0.00 0.00 0.00 0.07 0.13 -0.04 0.00
C 0.55 2.83 -1.94 0.00 0.00 0.00 -0.08 -0.07 0.11 0.00
F 1.50 3.74 -1.70 0.00 0.00 0.00 0.03 0.04 -0.02 0.00
F 1.18 1.70 -2.33 0.00 0.00 0.00 0.01 0.01 -0.02 0.00
F -0.14 3.27 -3.01 0.00 0.00 0.00 0.00 0.02 -0.04 0.00
O 0.67 -0.82 1.02 0.09 0.01 -0.26 -0.43 -0.07 7.97 1.06
C 0.17 -0.88 2.55 0.00 0.00 0.00 1.10 0.10 -1.65 0.00
F -0.51 -2.00 2.82 0.00 0.00 0.00 0.59 0.59 -0.80 0.00
F 1.23 -0.83 3.33 0.00 0.00 0.00 -0.28 -0.01 -0.90 0.00
F -0.64 0.14 2.87 0.00 0.00 0.00 0.69 -0.51 -0.85 0.00
H 0.58 -4.04 -0.83 0.00 0.00 0.00 -0.01 0.00 -0.01 0.00
H 1.31 -3.01 0.52 0.00 0.00 0.00 0.01 0.00 -0.02 0.00
H -1.11 -2.34 -1.24 0.00 0.00 0.00 -0.01 -0.14 -0.08 0.00
H -1.43 -0.83 0.78 0.00 0.00 0.00 0.22 0.06 0.32 0.00
H 0.37 0.09 -1.33 0.00 0.00 0.00 -0.01 -0.01 0.01 0.00
H -1.32 1.47 0.65 0.00 0.00 0.00 -0.02 0.01 0.00 0.00
H -0.71 3.53 -0.33 0.00 0.00 0.00 0.00 0.01 0.00 0.00

Sum of the work: 1.06 eV. Energy above the relaxed shape: 1.24 eV

# CC(=O)[C@@H]1CC[C@H](CO)CC1

27
positions, displacements, forces, work
C -1.87 -1.79 -1.94 0.00 0.00 0.00 -0.02 0.04 -0.02 0.00
C -0.43 -1.49 -1.61 0.00 0.00 0.00 -0.19 -0.08 0.09 0.00
O 0.36 -1.20 -2.48 0.00 0.00 0.00 0.03 0.00 -0.03 0.00
C -0.01 -1.59 -0.15 0.00 0.00 0.00 0.97 -0.39 -0.68 0.00
C -0.96 -0.82 0.77 0.00 0.00 0.00 0.46 0.11 0.07 0.00
C -0.81 0.68 0.60 0.00 0.00 0.00 -0.06 0.05 0.00 0.00
C 0.63 1.12 0.87 0.00 0.00 0.00 -0.04 -0.48 0.04 0.00
C 0.80 2.62 0.69 0.00 0.00 0.00 0.05 0.03 -0.08 0.00
O -0.03 3.39 1.55 0.00 0.00 0.00 0.01 -0.04 0.01 0.00
C 1.59 0.36 -0.05 0.00 0.00 0.00 0.61 -0.84 -0.65 0.00
C 1.51 -1.21 -0.01 0.08 -0.06 -0.08 -5.66 4.30 6.76 0.63
H -1.96 -1.99 -3.00 0.00 0.00 0.00 -0.01 0.00 -0.02 0.00
H -2.48 -0.92 -1.69 0.00 0.00 0.00 0.01 -0.01 -0.01 0.00
H -2.25 -2.63 -1.36 0.00 0.00 0.00 0.01 0.00 -0.01 0.00
H -0.10 -2.66 0.09 0.00 0.00 0.00 -0.10 -0.02 -0.02 0.00
H -2.00 -1.13 0.61 0.00 0.00 0.00 0.05 -0.05 -0.05 0.00
H -0.72 -1.09 1.81 0.00 0.00 0.00 -0.01 0.01 0.00 0.00
H -1.07 0.97 -0.43 0.00 0.00 0.00 0.01 -0.01 0.03 0.00
H -1.49 1.22 1.25 0.00 0.00 0.00 0.00 0.00 0.00 0.00
H 0.87 0.87 1.91 0.00 0.00 0.00 -0.01 0.01 0.01 0.00
H 0.52 2.90 -0.32 0.00 0.00 0.00 0.01 -0.01 0.02 0.00
H 1.85 2.89 0.83 0.00 0.00 0.00 0.00 0.00 0.00 0.00
H 0.27 3.25 2.45 0.00 0.00 0.00 0.00 0.00 0.01 0.00
H 1.41 0.66 -1.08 0.00 0.00 0.00 0.01 0.15 -0.01 0.00
H 2.62 0.64 0.19 0.00 0.00 0.00 0.00 0.13 -0.01 0.00
H 2.08 -1.65 -0.64 0.00 0.00 0.00 3.67 -2.80 -4.06 0.00
H 1.73 -1.47 1.08 0.00 0.00 0.00 0.21 -0.08 -1.37 0.00

Sum of the work: 0.63 eV. Energy above the relaxed shape: 0.59 eV